**Bond strengths (calculated, gas phase, 298.15 K, ±2 kJ/mol)**

C#CC(=S)CC(=O)OC:

bond: radicals formed, bond dissociation enthalpy (kJ/mol)
C-C: C#C[C]=S + [CH2]C(=O)OC, 299
C-C: C#CC([CH2])=S + CO[C]=O, 307
C-H: C#CC(=S)[CH]C(=O)OC + hydrogen atom ([H]), 349
C-O: C#CC(=S)CC([O])=O + methyl radical ([CH3]), 371
C-O: C#CC(=S)C[C]=O + methoxy radical (C[O]), 415
C-H: C#CC(=S)CC(=O)O[CH2] + hydrogen atom ([H]), 417
C-C: [C]#C + COC(=O)C[C]=S, 497
C-H: [C]#CC(=S)CC(=O)OC + hydrogen atom ([H]), 536

C#CC(=S)CCCl:

C-C: C#CC([CH2])=S + [CH2]Cl, 293
C-C: C#C[C]=S + [CH2]CCl, 321
C-H: C#CC(=S)[CH]CCl + hydrogen atom ([H]), 341
C-Cl: C#CC(=S)C[CH2] + chlorine atom ([Cl]), 352
C-H: C#CC(=S)C[CH]Cl + hydrogen atom ([H]), 408
C-C: [C]#C + S=[C]CCCl, 491
C-H: [C]#CC(=S)CCCl + hydrogen atom ([H]), 532

C#CCC(=S)C(C)=O:

C-C: C#CCC(=S)[C]=O + methyl radical ([CH3]), 277
C-C: C#C[CH2] + CC(=O)[C]=S, 285
C-H: C#C[CH]C(=S)C(C)=O + hydrogen atom ([H]), 321
C-C: C#CC[C]=S + acetyl radical (C[C]=O), 322
C-H: C#CCC(=S)C([CH2])=O + hydrogen atom ([H]), 399
C-C: [C]#C + [CH2]C(=S)C(C)=O, 434
C-H: [C]#CCC(=S)C(C)=O + hydrogen atom ([H]), 559

C#CCC(=S)CC(F)F:

C-C: C#C[CH2] + FC(F)C[C]=S, 302
C-H: C#C[CH]C(=S)CC(F)F + hydrogen atom ([H]), 314
C-C: C#CCC([CH2])=S + F[CH]F, 316
C-H: C#CCC(=S)[CH]C(F)F + hydrogen atom ([H]), 360
C-C: C#CC[C]=S + [CH2]C(F)F, 365
C-H: C#CCC(=S)C[C](F)F + hydrogen atom ([H]), 426
C-C: [C]#C + [CH2]C(=S)CC(F)F, 439
C-F: C#CCC(=S)C[CH]F + fluorine atom ([F]), 504
C-H: [C]#CCC(=S)CC(F)F + hydrogen atom ([H]), 559